**Calculated bond dissociation enthalpy by substituent (isolated molecules, 298.15 K, from a machine-learned potential, ±0.5 kcal/mol)**

substituent: molecule, product, bond dissociation enthalpy (kcal/mol)
carbamoyl: CC(=O)Nc1cncc(C(N)=O)c1, CC(=O)Nc1[c]c(C(N)=O)cnc1 + [H], 110.1
dimethylamino: CC(=O)Nc1cncc(N(C)C)c1, CC(=O)Nc1[c]c(N(C)C)cnc1 + [H], 111.3
acetyl: CC(=O)Nc1cncc(C(C)=O)c1, CC(=O)Nc1[c]c(C(C)=O)cnc1 + [H], 111.7
vinyl: C=Cc1cncc(NC(C)=O)c1, C=Cc1[c]c(NC(C)=O)cnc1 + [H], 112.3
aminomethyl: CC(=O)Nc1cncc(CN)c1, CC(=O)Nc1[c]c(CN)cnc1 + [H], 112.4
methoxy: COc1cncc(NC(C)=O)c1, COc1[c]c(NC(C)=O)cnc1 + [H], 112.6
phenyl: CC(=O)Nc1cncc(-c2ccccc2)c1, CC(=O)Nc1[c]c(-c2ccccc2)cnc1 + [H], 112.6
ethyl: CCc1cncc(NC(C)=O)c1, CCc1[c]c(NC(C)=O)cnc1 + [H], 112.6
mercapto: CC(=O)Nc1cncc(S)c1, CC(=O)Nc1[c]c(S)cnc1 + [H], 112.7
methyl: CC(=O)Nc1cncc(C)c1, CC(=O)Nc1[c]c(C)cnc1 + [H], 112.8
cyclopropyl: CC(=O)Nc1cncc(C2CC2)c1, CC(=O)Nc1[c]c(C2CC2)cnc1 + [H], 113.2
formyl: CC(=O)Nc1cncc(C=O)c1, CC(=O)Nc1[c]c(C=O)cnc1 + [H], 113.3
amino: CC(=O)Nc1cncc(N)c1, CC(=O)Nc1[c]c(N)cnc1 + [H], 113.4
acetoxy: CC(=O)Nc1cncc(OC(C)=O)c1, CC(=O)Nc1[c]c(OC(C)=O)cnc1 + [H], 113.8
bromo: CC(=O)Nc1cncc(Br)c1, CC(=O)Nc1[c]c(Br)cnc1 + [H], 114.0
trifluoromethyl: CC(=O)Nc1cncc(C(F)(F)F)c1, CC(=O)Nc1[c]c(C(F)(F)F)cnc1 + [H], 114.1
carboxy: CC(=O)Nc1cncc(C(=O)O)c1, CC(=O)Nc1[c]c(C(=O)O)cnc1 + [H], 114.1
ethynyl: C#Cc1cncc(NC(C)=O)c1, C#Cc1[c]c(NC(C)=O)cnc1 + [H], 114.2
cyano: CC(=O)Nc1cncc(C#N)c1, CC(=O)Nc1[c]c(C#N)cnc1 + [H], 114.5
chloro: CC(=O)Nc1cncc(Cl)c1, CC(=O)Nc1[c]c(Cl)cnc1 + [H], 114.5